Deprotonation enthalpies, calculated (isolated molecules, 298.15 K, ±0.5 kcal/mol)

O=C(c1ccccc1)C1CC1

ion formed	atom	deprotonation enthalpy (kcal/mol)
O=C(c1ccccc1)[C-]1CC1	C	373.2

NCCCCCCC(N)=O

ion formed	atom	deprotonation enthalpy (kcal/mol)
[NH-]C(=O)CCCCCCN	N	355.7
NCCCCC[CH-]C(N)=O	C	368.6
[NH-]CCCCCCC(N)=O	N	392.3

C=Cc1nc2ccc(C=O)cc2[nH]1

ion formed	atom	deprotonation enthalpy (kcal/mol)
C=Cc1nc2ccc(C=O)cc2[n-]1	N	328.7

C=CC(F)OC(=O)CCN

ion formed	atom	deprotonation enthalpy (kcal/mol)
C=CC(F)OC(=O)[CH-]CN	C	357.7
C=CC(F)OC(=O)CC[NH-]	N	383.9

CC(=O)Nc1cc2cccc(S)c2[nH]1

ion formed	atom	deprotonation enthalpy (kcal/mol)
CC(=O)[N-]c1cc2cccc(S)c2[nH]1	N	334.6
CC(=O)Nc1cc2cccc([S-])c2[nH]1	S	335.7
CC(=O)Nc1cc2cccc(S)c2[n-]1	N	338.5
[CH2-]C(=O)Nc1cc2cccc(S)c2[nH]1	C	355.0

CN(C)C1CC(Cl)OC1=O

ion formed	atom	deprotonation enthalpy (kcal/mol)
CN(C)[C-]1CC(Cl)OC1=O	C	356.5